Isomers of C6H8O4 (calculated, gas phase, 298.15 K, machine-learned potential, ±0.8 kJ/mol):

isomer	relative enthalpy (kJ/mol)
O=C[C@H](O)/C=C\C(=O)CO	0.7
O=C[C@H](O)/C=C/C(=O)CO	0.0